# Calculated tautomers (isolated molecules, 298.15 K, ±0.7 kcal/mol)

tautomer A: tautomer B; ΔH (A to B) (kcal/mol); ΔG (A to B) (kcal/mol)
- C#Cc1cccc(C(O)=CCC)c1: C#Cc1cccc(C(=O)CCC)c1; -11.2; -11.2
- C#Cc1cccc(C(O)=CCO)c1: C#Cc1cccc(C(=O)CCO)c1; -10.6; -10.7
- C#Cc1cccc(C(O)C=N)c1: C#Cc1cccc(C(=O)CN)c1; -8.6; -9.4
- C#Cc1cccc(C(O)=CN)c1: C#Cc1cccc(C(=O)CN)c1; -6.4; -6.9
- C#Cc1cccc(C(O)=CNC(C)=O)c1: C#Cc1cccc(C(=O)CNC(C)=O)c1; -7.1; -8.3
- C#Cc1cccc(C(=O)CN=C(C)O)c1: C#Cc1cccc(C(=O)CNC(C)=O)c1; -13.8; -15.5
- C#Cc1cccc(C(O)=CNC(=C)O)c1: C#Cc1cccc(C(=O)CNC(C)=O)c1; -33.9; -34.6
- C#Cc1cccc(C(=O)CNC(=C)O)c1: C#Cc1cccc(C(=O)CNC(C)=O)c1; -25.4; -26.4
- C#Cc1cccc(C(O)C=O)c1: C#Cc1cccc(C(=O)CO)c1; -5.4; -5.5
- C#Cc1cccc(C(O)=CO)c1: C#Cc1cccc(C(=O)CO)c1; -9.8; -9.3
- C#Cc1cccc(C(O)=COC(=C)O)c1: C#Cc1cccc(C(=O)COC(C)=O)c1; -34.6; -34.8
- C#Cc1cccc(C(O)=COC(C)=O)c1: C#Cc1cccc(C(=O)COC(C)=O)c1; -8.8; -8.3
- C#Cc1cccc(C(=O)COC(=C)O)c1: C#Cc1cccc(C(=O)COC(C)=O)c1; -26.9; -27.6
- C#Cc1cccc(C(O)=CS(C)(=O)=O)c1: C#Cc1cccc(C(=O)CS(C)(=O)=O)c1; -3.6; -3.9
- C#Cc1cccc(C(O)=CSC)c1: C#Cc1cccc(C(=O)CSC)c1; -6.2; -6.2